Distorted molecules: calculated positions (Å), displacements from the relaxed shape (Å), forces (eV/Å, ±0.009) and work on the way back, half of force times distance (eV); atoms in the order of the SMILES, hydrogens last

CC#C[C@H](CN)CCN

atom x y z dx dy dz Fx Fy Fz work
C1 -3.061 1.231 1.228 -0.072 -0.023 0.074 2.401 6.190 -4.719 0.332
C2 -1.692 0.998 0.957 -0.076 0.121 0.130 12.086 -4.262 -3.424 0.940
C3 -0.392 0.550 0.641 0.088 -0.005 0.072 -15.645 4.965 3.441 0.577
C4 0.825 0.281 0.176 -0.073 0.092 -0.048 5.538 -5.385 0.383 0.459
C5 1.740 1.376 -0.134 0.031 -0.071 0.008 -4.312 1.960 -1.295 0.142
N6 1.328 2.177 -1.247 0.126 -0.070 -0.002 -2.172 6.473 6.823 0.370
C7 0.914 -0.937 -0.928 -0.027 -0.074 -0.039 2.473 4.218 1.607 0.221
C8 0.208 -2.088 -0.562 0.074 0.024 0.017 -3.489 -4.947 -1.085 0.198
N9 0.593 -2.691 0.725 0.001 0.040 0.059 1.214 -1.500 -1.882 0.085
H10 -3.624 0.475 1.000 0.043 0.056 0.012 -3.397 -4.092 -1.246 0.195
H11 -3.072 1.515 2.167 -0.004 -0.040 -0.030 -1.087 1.519 4.649 0.098
H12 -3.312 2.245 0.481 0.007 0.159 -0.054 0.119 -2.813 2.217 0.283
H13 1.288 -0.221 1.098 -0.081 0.023 -0.013 0.054 0.293 -0.940 -0.007
H14 2.647 1.132 -0.365 -0.080 -0.005 0.018 5.343 -2.404 -1.016 0.217
H15 1.829 2.044 0.650 0.063 -0.043 -0.088 -0.025 1.205 1.895 0.110
H16 0.296 2.546 -1.073 0.059 0.049 -0.004 2.682 -0.314 0.508 -0.070
H17 1.081 1.828 -2.015 -0.133 0.110 0.091 -1.032 -4.852 -7.961 0.560
H18 0.765 -0.453 -1.827 0.203 -0.028 -0.012 -1.730 0.585 -2.184 0.171
H19 1.969 -1.131 -1.108 -0.016 0.010 -0.061 0.463 -0.380 0.931 0.034
H20 0.184 -2.877 -1.440 -0.098 -0.044 -0.057 1.125 1.038 1.647 0.125
H21 -0.887 -2.091 -0.507 0.043 -0.237 0.055 -0.174 1.575 -0.219 0.196
H22 0.217 -3.647 0.628 0.011 0.014 -0.125 0.269 0.833 1.021 0.057
H23 0.169 -2.167 1.448 -0.074 0.040 -0.011 -0.703 0.096 0.849 -0.023

Sum of the work: 5.268 eV. Energy above the relaxed shape: 5.666 eV

CP(C)CCOS(C)(=O)=O

atom x y z dx dy dz Fx Fy Fz work
C1 0.716 -3.392 -0.323 0.012 -0.003 -0.113 -3.068 -3.541 0.781 0.057
P2 -0.341 -2.383 -1.189 0.078 -0.205 -0.182 -7.516 0.344 4.205 0.711
C3 0.725 -1.617 -2.092 -0.013 -0.131 0.163 -3.702 1.470 -12.677 1.105
C4 -0.384 -0.781 0.335 -0.071 0.063 0.066 4.955 -4.205 0.585 0.289
C5 -1.126 0.228 -0.155 0.049 -0.108 -0.039 -1.638 4.795 -5.159 0.198
O6 -1.318 1.673 0.793 -0.143 0.299 -0.111 -3.021 -6.456 -1.732 0.653
S7 0.072 2.033 1.024 -0.064 -0.216 -0.007 -0.259 13.140 -3.984 1.397
C8 -0.557 3.718 1.602 0.049 0.005 -0.050 -1.206 -0.968 4.095 0.134
O9 0.741 2.437 -0.195 0.080 -0.046 0.080 -0.263 -2.070 -0.775 -0.006
O10 0.912 1.772 2.037 -0.072 0.073 0.002 3.933 -4.915 5.968 0.315
H11 1.440 -2.862 0.021 -0.214 0.075 -0.056 5.492 2.797 1.503 0.525
H12 0.318 -3.799 0.570 0.094 0.007 -0.105 -1.186 -0.222 0.962 0.107
H13 0.889 -4.281 -0.843 -0.007 -0.073 0.061 1.125 -1.056 -1.271 0.004
H14 0.941 -2.325 -3.081 0.001 -0.083 -0.067 -0.219 1.528 2.428 0.145
H15 0.363 -0.599 -2.723 0.077 0.031 0.033 0.075 -2.685 1.604 0.012
H16 1.507 -1.259 -1.793 -0.173 -0.085 0.009 8.966 3.088 3.828 0.890
H17 -0.701 -1.181 1.266 -0.037 0.074 0.049 -0.309 -0.673 0.732 0.001
H18 0.721 -0.545 0.357 -0.005 -0.012 -0.045 -1.020 -0.384 0.289 0.002
H19 -2.043 -0.121 -0.522 0.179 -0.173 -0.331 -2.269 0.405 0.755 0.363
H20 -0.705 0.671 -1.150 0.148 -0.119 -0.099 -0.328 -0.257 2.148 0.115
H21 -1.345 4.094 1.001 -0.059 -0.010 0.097 -0.488 0.250 -0.901 0.031
H22 -1.204 3.516 2.755 -0.081 0.044 0.180 2.172 0.577 -3.266 0.369
H23 0.203 4.510 1.772 -0.004 0.101 -0.068 -0.228 -0.964 -0.117 0.044

Sum of the work: 7.462 eV. Energy above the relaxed shape: 8.044 eV